Reaction enthalpies from bond strengths, computed (gas phase, 298.15 K, bond dissociation enthalpies in kJ/mol, ±2 kJ/mol):

N#Cc1ccc(C#N)o1 + OO → N#Cc1ccc(O)o1 + N#CO: ΔH -212.4 kJ/mol
  broken: C-C in N#Cc1ccc(C#N)o1 570.4, O-O in OO 209.5
  formed: C-O in N#Cc1ccc(O)o1 500.4, C-O in N#CO 491.9

FCc1ncccc1F + ClCl → Cl + FCc1ncc(Cl)cc1F: ΔH -115.7 kJ/mol
  broken: H-C in FCc1ncccc1F 474.5, Cl-Cl in ClCl 242.0
  formed: H-Cl in Cl 431.1, C-Cl in FCc1ncc(Cl)cc1F 401.1

CC(=O)ON=CS(C)=O + Cl → CC(=O)Cl + CS(=O)C=NO: ΔH 27.2 kJ/mol
  broken: C-O in CC(=O)ON=CS(C)=O 295.8, Cl-H in Cl 431.1
  formed: C-Cl in CC(=O)Cl 352.4, O-H in CS(=O)C=NO 347.3